**Calculated conformers (gas phase, atoms numbered as in the SMILES, hydrogens last, ±0.1 kcal/mol)**

**C[S@](=O)[C@@H]1CCN=N1**

conformer	shape	relative energy (kcal/mol)
1	C1-S2-C4-C5 166°	0.00
2	C1-S2-C4-C5 67°	1.76
3	C1-S2-C4-C5 -63°	4.38

**Cl[C@H]1CCN=N1**

conformer	shape	relative energy (kcal/mol)
1	differs in other angles	0.00
2	differs in other angles	0.64